## Geometry and vibrations (computed, isolated molecules, Å, at the energy minimum)

### NCNC[C@@H]1CC[C@@H]2NC[C@@H](COc3ccc[nH]3)[C@@]12C(F)(F)F, C15H23F3N4O

46
C15H23F3N4O
N 0.179 0.732 -3.751
C 0.938 -0.382 -3.175
N 0.006 -1.391 -2.729
C -0.618 -1.142 -1.431
C 0.327 -1.359 -0.249
C 0.738 -2.858 -0.053
C 0.913 -3.105 1.475
C 0.918 -1.681 1.988
N 0.657 -1.274 3.351
C 0.446 0.192 3.242
C 0.028 0.485 1.765
C 1.084 1.333 1.075
O 0.755 1.638 -0.270
C -0.244 2.548 -0.427
C -0.794 3.500 0.397
C -1.793 4.159 -0.386
C -1.799 3.581 -1.628
N -0.846 2.588 -1.641
C -0.127 -0.931 1.165
C -1.582 -1.342 1.408
F -2.396 -0.569 0.667
F -1.850 -2.611 1.060
F -1.985 -1.196 2.671
H -0.423 0.362 -4.477
H 0.814 1.391 -4.187
H 1.555 0.039 -2.373
H 1.604 -0.855 -3.902
H 0.438 -2.303 -2.751
H -0.993 -0.121 -1.434
H -1.483 -1.800 -1.347
H 1.229 -0.782 -0.452
H -0.032 -3.514 -0.459
H 1.662 -3.070 -0.591
H 1.838 -3.632 1.703
H 0.084 -3.675 1.887
H 1.873 -1.253 1.634
H 1.438 -1.475 3.960
H 1.361 0.750 3.474
H -0.325 0.506 3.942
H -0.911 1.035 1.733
H 2.038 0.809 1.025
H 1.243 2.255 1.641
H -0.531 3.706 1.419
H -2.429 4.963 -0.061
H -2.399 3.783 -2.496
H -0.608 1.964 -2.412

Vibrational wavenumbers, cm⁻¹: 37, 48, 65, 78, 82, 91, 103, 146, 154, 169, 173, 194, 200, 232, 238, 242, 278, 290, 308, 322, 336, 375, 405, 432, 444, 456, 508, 512, 528, 557, 580, 592, 615, 618, 641, 662, 671, 693, 701, 730, 737, 768, 820, 836, 858, 875, 888, 893, 905, 915, 934, 955, 965, 969, 980, 988, 995, 1039, 1045, 1053, 1061, 1075, 1098, 1106, 1124, 1135, 1141, 1159, 1162, 1178, 1182, 1191, 1199, 1212, 1227, 1236, 1246, 1255, 1262, 1276, 1289, 1292, 1296, 1313, 1320, 1324, 1334, 1344, 1353, 1362, 1391, 1398, 1415, 1431, 1441, 1445, 1457, 1460, 1494, 1501, 1504, 1509, 1519, 1522, 1526, 1530, 1533, 1629, 1635, 2890, 2992, 2994, 3034, 3035, 3054, 3066, 3076, 3077, 3088, 3098, 3100, 3111, 3132, 3133, 3248, 3262, 3278, 3356, 3482, 3542, 3557, 3574
Zero-point energy: 10.613 eV
Entropy at 298.15 K (vibrations below 60 cm^-1 counted as 60): 616.3 J/(mol K)
Rotational constants (GHz): 0.361, 0.234, 0.186

### NCNC[C@@H]1CC[C@@H]2NC[C@@H](COc3ccc[nH]3)[C@]12C(F)(F)F, C15H23F3N4O

46
C15H23F3N4O
N -1.747 -3.048 2.183
C -2.346 -1.808 1.760
N -1.823 -1.306 0.490
C -2.364 -0.006 0.114
C -1.755 1.173 0.866
C -2.372 2.493 0.390
C -1.434 3.554 0.944
C -0.052 2.971 0.685
N 0.392 3.206 -0.689
C 1.283 2.099 -1.014
C 0.454 0.908 -0.550
C 1.215 -0.399 -0.502
O 1.582 -0.688 -1.853
C 2.207 -1.874 -1.995
C 2.580 -2.858 -1.114
C 3.208 -3.876 -1.901
C 3.191 -3.473 -3.207
N 2.572 -2.240 -3.254
C -0.214 1.411 0.758
C 0.491 0.937 2.015
F 0.008 1.558 3.106
F 1.809 1.198 1.984
F 0.367 -0.376 2.244
H -1.980 -3.798 1.547
H -0.740 -2.956 2.183
H -3.434 -1.949 1.724
H -2.144 -1.055 2.520
H -2.050 -1.976 -0.235
H -3.452 0.050 0.272
H -2.206 0.129 -0.956
H -1.993 1.068 1.927
H -2.361 2.528 -0.702
H -3.403 2.606 0.723
H -1.590 3.672 2.018
H -1.549 4.528 0.470
H 0.685 3.318 1.416
H 0.848 4.105 -0.772
H 1.495 2.064 -2.080
H 2.235 2.130 -0.465
H -0.343 0.782 -1.283
H 2.122 -0.326 0.102
H 0.583 -1.198 -0.116
H 2.430 -2.856 -0.050
H 3.624 -4.798 -1.534
H 3.558 -3.943 -4.100
H 2.411 -1.681 -4.070

Vibrational wavenumbers, cm⁻¹: 21, 23, 40, 50, 60, 80, 88, 108, 130, 153, 167, 184, 198, 207, 224, 248, 257, 289, 298, 310, 323, 343, 384, 390, 421, 439, 445, 504, 528, 537, 567, 581, 584, 605, 624, 624, 642, 701, 702, 728, 752, 784, 790, 842, 851, 857, 882, 891, 914, 918, 937, 956, 962, 982, 988, 995, 1007, 1025, 1042, 1058, 1079, 1087, 1102, 1104, 1109, 1130, 1133, 1140, 1146, 1160, 1164, 1182, 1192, 1203, 1215, 1226, 1231, 1247, 1268, 1275, 1280, 1299, 1305, 1310, 1327, 1341, 1353, 1362, 1367, 1380, 1392, 1396, 1401, 1413, 1426, 1429, 1435, 1443, 1487, 1496, 1499, 1508, 1510, 1523, 1526, 1536, 1541, 1629, 1668, 2943, 2978, 2986, 3017, 3042, 3043, 3050, 3053, 3072, 3086, 3098, 3103, 3111, 3113, 3116, 3253, 3270, 3283, 3504, 3507, 3539, 3592, 3695
Zero-point energy: 10.580 eV
Entropy at 298.15 K (vibrations below 60 cm^-1 counted as 60): 637.8 J/(mol K)
Rotational constants (GHz): 0.362, 0.183, 0.155

### NCNC[C@@H]1CC[C@@H]2NC[C@H](COc3ccc[nH]3)[C@@]12C(F)(F)F, C15H23F3N4O

46
C15H23F3N4O
N -3.895 1.542 -0.626
C -2.674 2.181 -1.047
N -1.480 1.669 -0.375
C -0.262 2.345 -0.808
C 0.964 1.665 -0.227
C 2.282 2.473 -0.458
C 3.451 1.450 -0.560
C 2.759 0.185 -0.101
N 3.255 -1.167 -0.224
C 2.046 -1.968 0.093
C 0.785 -1.032 0.011
C -0.426 -1.741 -0.569
O -0.787 -2.838 0.277
C -1.480 -2.487 1.380
C -2.093 -1.328 1.792
C -2.686 -1.624 3.061
C -2.412 -2.928 3.364
N -1.665 -3.447 2.326
C 1.326 0.236 -0.677
C 1.249 0.095 -2.192
F -0.023 0.063 -2.620
F 1.818 -1.039 -2.643
F 1.838 1.099 -2.860
H -4.123 1.779 0.330
H -3.800 0.536 -0.674
H -2.534 2.006 -2.114
H -2.796 3.262 -0.906
H -1.589 1.814 0.624
H -0.242 3.404 -0.512
H -0.234 2.332 -1.898
H 0.799 1.584 0.852
H 2.435 3.171 0.364
H 2.205 3.063 -1.370
H 3.820 1.371 -1.581
H 4.290 1.711 0.081
H 2.582 0.327 0.973
H 3.523 -1.344 -1.182
H 2.132 -2.376 1.099
H 1.958 -2.806 -0.597
H 0.513 -0.725 1.023
H -0.203 -2.197 -1.531
H -1.268 -1.060 -0.683
H -2.113 -0.397 1.254
H -3.250 -0.944 3.675
H -2.676 -3.531 4.212
H -1.318 -4.384 2.246

Vibrational wavenumbers, cm⁻¹: 27, 34, 43, 53, 60, 84, 87, 98, 145, 148, 168, 195, 205, 221, 231, 252, 277, 284, 300, 319, 326, 334, 354, 420, 437, 444, 470, 508, 516, 528, 544, 567, 609, 626, 644, 646, 660, 668, 704, 713, 763, 765, 810, 824, 850, 858, 868, 887, 892, 921, 925, 944, 966, 976, 984, 992, 1021, 1042, 1049, 1069, 1079, 1083, 1099, 1104, 1114, 1128, 1137, 1139, 1145, 1151, 1164, 1174, 1187, 1209, 1213, 1228, 1249, 1255, 1270, 1282, 1292, 1301, 1302, 1310, 1317, 1328, 1339, 1352, 1361, 1367, 1390, 1391, 1408, 1421, 1430, 1432, 1446, 1485, 1487, 1499, 1505, 1508, 1519, 1519, 1526, 1529, 1540, 1625, 1668, 2953, 2978, 2986, 3018, 3052, 3064, 3066, 3073, 3076, 3081, 3089, 3109, 3112, 3131, 3141, 3248, 3265, 3283, 3475, 3508, 3541, 3595, 3692
Zero-point energy: 10.594 eV
Entropy at 298.15 K (vibrations below 60 cm^-1 counted as 60): 634.5 J/(mol K)
Rotational constants (GHz): 0.348, 0.208, 0.163

### NCNC[C@@H]1CC[C@@H]2NC[C@H](COc3ccc[nH]3)[C@]12C(F)(F)F, C15H23F3N4O

46
C15H23F3N4O
N 3.890 -0.080 -3.814
C 3.198 -0.104 -2.550
N 1.775 -0.421 -2.664
C 1.110 -0.429 -1.367
C -0.380 -0.685 -1.571
C -1.191 0.532 -2.013
C -2.616 -0.008 -2.019
C -2.692 -0.843 -0.743
N -3.017 -0.021 0.419
C -2.437 -0.711 1.563
C -1.010 -0.968 1.070
C -0.146 0.248 1.345
O -0.116 0.412 2.761
C 0.625 1.469 3.158
C 1.325 2.438 2.483
C 1.897 3.283 3.487
C 1.528 2.797 4.709
N 0.744 1.682 4.496
C -1.234 -1.329 -0.436
C -1.152 -2.839 -0.567
F -1.886 -3.481 0.354
F 0.109 -3.282 -0.434
F -1.587 -3.271 -1.761
H 3.378 0.491 -4.474
H 3.955 -1.009 -4.207
H 3.267 0.884 -2.092
H 3.726 -0.804 -1.891
H 1.684 -1.342 -3.083
H 1.546 -1.167 -0.680
H 1.268 0.558 -0.927
H -0.444 -1.396 -2.401
H -0.856 0.906 -2.978
H -1.098 1.336 -1.281
H -2.767 -0.647 -2.891
H -3.380 0.767 -2.026
H -3.371 -1.697 -0.847
H -4.015 0.111 0.510
H -2.455 -0.084 2.451
H -2.932 -1.662 1.789
H -0.559 -1.808 1.598
H -0.566 1.146 0.886
H 0.876 0.107 1.003
H 1.415 2.541 1.417
H 2.510 4.149 3.315
H 1.746 3.138 5.704
H 0.333 1.095 5.197

Vibrational wavenumbers, cm⁻¹: 18, 31, 40, 42, 63, 79, 83, 98, 112, 132, 152, 180, 189, 210, 228, 241, 259, 284, 293, 297, 320, 330, 348, 411, 421, 440, 458, 486, 499, 550, 565, 589, 611, 623, 642, 645, 656, 701, 722, 733, 747, 801, 818, 832, 857, 859, 863, 892, 895, 916, 942, 944, 962, 985, 988, 992, 1021, 1043, 1050, 1064, 1071, 1087, 1088, 1104, 1112, 1123, 1133, 1140, 1143, 1158, 1173, 1180, 1192, 1196, 1216, 1226, 1244, 1254, 1263, 1279, 1296, 1301, 1309, 1313, 1324, 1337, 1341, 1354, 1363, 1374, 1386, 1392, 1397, 1415, 1427, 1432, 1440, 1443, 1488, 1490, 1505, 1510, 1518, 1526, 1531, 1535, 1540, 1628, 1670, 2969, 2985, 3000, 3003, 3021, 3047, 3051, 3057, 3066, 3068, 3085, 3108, 3121, 3123, 3130, 3253, 3268, 3283, 3483, 3508, 3542, 3596, 3694
Zero-point energy: 10.581 eV
Entropy at 298.15 K (vibrations below 60 cm^-1 counted as 60): 644.5 J/(mol K)
Rotational constants (GHz): 0.283, 0.180, 0.134

### NCNCCO[C@@H]1C[C@@H](F)[C@@H]2CC[C@]2(OCc2nc[nH]n2)S1, C13H22FN5O2S

44
C13H22FN5O2S
N 4.065 -1.697 1.331
C 2.904 -2.274 2.029
N 2.275 -3.247 1.163
C 1.224 -2.761 0.278
C -0.067 -2.393 1.003
O -1.151 -2.277 0.086
C -1.642 -0.981 -0.087
C -3.013 -1.061 -0.738
C -3.389 0.240 -1.437
F -4.778 0.302 -1.548
C -2.912 1.463 -0.689
C -2.956 2.776 -1.502
C -1.429 2.675 -1.734
C -1.363 1.581 -0.644
O -1.032 2.035 0.648
C 0.200 2.742 0.808
C 1.384 2.006 0.288
N 1.879 2.209 -0.963
C 2.811 1.277 -1.054
N 2.880 0.570 0.080
N 1.970 1.030 0.964
S -0.505 0.036 -1.109
H 4.654 -1.208 1.997
H 4.609 -2.463 0.952
H 3.199 -2.789 2.946
H 2.251 -1.440 2.302
H 1.943 -4.031 1.704
H 1.597 -1.902 -0.280
H 0.994 -3.543 -0.445
H 0.051 -1.465 1.567
H -0.325 -3.194 1.700
H -1.700 -0.463 0.874
H -3.013 -1.884 -1.451
H -3.762 -1.270 0.028
H -2.998 0.251 -2.455
H -3.365 1.491 0.302
H -3.583 2.751 -2.390
H -3.235 3.631 -0.892
H -1.168 2.278 -2.712
H -0.831 3.562 -1.550
H 0.146 3.713 0.316
H 0.289 2.887 1.881
H 3.445 1.090 -1.903
H 3.448 -0.249 0.338

Vibrational wavenumbers, cm⁻¹: 34, 43, 45, 65, 80, 83, 102, 119, 125, 130, 160, 177, 201, 215, 219, 241, 266, 296, 308, 318, 339, 353, 364, 376, 388, 418, 466, 470, 500, 515, 555, 578, 612, 654, 688, 699, 705, 716, 792, 813, 828, 848, 873, 900, 905, 938, 944, 961, 977, 990, 992, 1002, 1016, 1024, 1046, 1051, 1060, 1065, 1069, 1080, 1100, 1115, 1120, 1124, 1154, 1163, 1171, 1195, 1198, 1203, 1229, 1235, 1241, 1262, 1271, 1276, 1283, 1286, 1297, 1306, 1309, 1319, 1339, 1340, 1360, 1371, 1375, 1400, 1401, 1424, 1438, 1458, 1471, 1489, 1492, 1496, 1500, 1505, 1507, 1513, 1532, 1538, 1584, 1624, 3012, 3018, 3021, 3053, 3056, 3062, 3063, 3070, 3072, 3080, 3090, 3096, 3116, 3117, 3135, 3137, 3157, 3199, 3267, 3480, 3566, 3571
Zero-point energy: 10.058 eV
Entropy at 298.15 K (vibrations below 60 cm^-1 counted as 60): 628.3 J/(mol K)
Rotational constants (GHz): 0.413, 0.204, 0.151

### NCNCCO[C@@H]1C[C@@H](F)[C@H]2CC[C@@]2(OCc2nc[nH]n2)S1, C13H22FN5O2S

44
C13H22FN5O2S
N 0.010 2.862 -0.568
C -0.927 3.251 -1.597
N -0.840 2.486 -2.850
C -1.900 1.513 -3.066
C -1.743 0.251 -2.247
O -1.999 0.547 -0.881
C -2.264 -0.577 -0.084
C -2.705 -0.079 1.280
C -1.633 0.759 1.941
F -2.096 1.114 3.213
C -0.304 0.069 2.121
C -0.133 -1.154 3.046
C 0.962 -1.661 2.081
C 0.327 -0.763 0.987
O 1.146 0.027 0.167
C 1.904 -0.646 -0.829
C 2.970 -1.530 -0.269
N 2.870 -2.891 -0.247
C 3.991 -3.259 0.335
N 4.723 -2.176 0.644
N 4.086 -1.052 0.257
S -0.885 -1.761 0.063
H 0.954 3.032 -0.891
H -0.049 1.864 -0.409
H -1.934 3.165 -1.183
H -0.750 4.301 -1.826
H -0.818 3.121 -3.634
H -1.871 1.215 -4.115
H -2.899 1.925 -2.865
H -0.737 -0.157 -2.359
H -2.466 -0.497 -2.593
H -3.055 -1.183 -0.541
H -2.950 -0.934 1.908
H -3.600 0.533 1.161
H -1.492 1.688 1.388
H 0.445 0.816 2.389
H -1.007 -1.802 3.034
H 0.157 -0.947 4.071
H 1.036 -2.726 1.879
H 1.938 -1.257 2.345
H 1.253 -1.251 -1.461
H 2.353 0.148 -1.420
H 4.307 -4.266 0.544
H 5.624 -2.119 1.082

Vibrational wavenumbers, cm⁻¹: 19, 32, 43, 44, 63, 70, 78, 93, 109, 125, 135, 186, 200, 210, 236, 246, 269, 314, 325, 335, 349, 352, 379, 398, 407, 443, 462, 487, 531, 552, 568, 584, 587, 655, 660, 686, 697, 720, 728, 800, 824, 830, 834, 864, 868, 922, 930, 938, 956, 976, 993, 994, 995, 1008, 1013, 1038, 1051, 1065, 1078, 1086, 1107, 1108, 1118, 1134, 1146, 1154, 1160, 1182, 1184, 1219, 1223, 1229, 1249, 1253, 1265, 1275, 1277, 1282, 1294, 1298, 1333, 1341, 1350, 1369, 1384, 1388, 1404, 1408, 1414, 1417, 1428, 1436, 1480, 1481, 1482, 1485, 1488, 1490, 1498, 1503, 1506, 1510, 1552, 1663, 2964, 2998, 3003, 3029, 3060, 3062, 3066, 3069, 3069, 3077, 3088, 3089, 3089, 3117, 3134, 3142, 3154, 3270, 3504, 3558, 3582, 3670
Zero-point energy: 10.055 eV
Entropy at 298.15 K (vibrations below 60 cm^-1 counted as 60): 636.8 J/(mol K)
Rotational constants (GHz): 0.356, 0.199, 0.161